# Tautomeric equilibria (computed, isolated molecules, 298.15 K, from a machine-learned potential, ±0.5 kcal/mol)

{"tautomer_a": "NCC1CC([N+](=O)[O-])C(=O)O1", "tautomer_b": "NCC1CC([N+](=O)[O-])=C(O)O1", "delta_h_a_to_b_kcal_per_mol": 10.3, "delta_g_a_to_b_kcal_per_mol": 10.9, "b_at_equilibrium": "<1"}
{"tautomer_a": "NCC1CC([N+](=O)[O-])C(=O)O1", "tautomer_b": "NCC1CC(=[N+]([O-])O)C(=O)O1", "delta_h_a_to_b_kcal_per_mol": 5.9, "delta_g_a_to_b_kcal_per_mol": 6.4, "b_at_equilibrium": "<1"}
{"tautomer_a": "CC(=O)NC1CCCC(S)C1", "tautomer_b": "C=C(O)NC1CCCC(S)C1", "delta_h_a_to_b_kcal_per_mol": 24.8, "delta_g_a_to_b_kcal_per_mol": 25.7, "b_at_equilibrium": "<1"}
{"tautomer_a": "CC(=O)NC1CCCC(S)C1", "tautomer_b": "CC(O)=NC1CCCC(S)C1", "delta_h_a_to_b_kcal_per_mol": 12.6, "delta_g_a_to_b_kcal_per_mol": 13.0, "b_at_equilibrium": "<1"}
{"tautomer_a": "CN(C)COC(=O)C(N)Cl", "tautomer_b": "CN(C)COC(O)C(=N)Cl", "delta_h_a_to_b_kcal_per_mol": 20.8, "delta_g_a_to_b_kcal_per_mol": 22.0, "b_at_equilibrium": "<1"}
{"tautomer_a": "CN(C)COC(=O)C(N)Cl", "tautomer_b": "CN(C)COC(O)=C(N)Cl", "delta_h_a_to_b_kcal_per_mol": 28.9, "delta_g_a_to_b_kcal_per_mol": 29.4, "b_at_equilibrium": "<1"}
{"tautomer_a": "C=CCC(C=C)OC(=O)CSC", "tautomer_b": "C=CCC(C=C)OC(O)=CSC", "delta_h_a_to_b_kcal_per_mol": 21.4, "delta_g_a_to_b_kcal_per_mol": 21.6, "b_at_equilibrium": "<1"}
{"tautomer_a": "CC(=O)OC=NC(=O)CF", "tautomer_b": "C=C(O)OC=NC(O)=CF", "delta_h_a_to_b_kcal_per_mol": 33.5, "delta_g_a_to_b_kcal_per_mol": 35.1, "b_at_equilibrium": "<1"}
{"tautomer_a": "CC(=O)OC=NC(=O)CF", "tautomer_b": "CC(=O)OC=NC(O)=CF", "delta_h_a_to_b_kcal_per_mol": 11.3, "delta_g_a_to_b_kcal_per_mol": 11.8, "b_at_equilibrium": "<1"}
{"tautomer_a": "CC(=O)OC=NC(=O)CF", "tautomer_b": "C=C(O)OC=NC(=O)CF", "delta_h_a_to_b_kcal_per_mol": 21.4, "delta_g_a_to_b_kcal_per_mol": 22.6, "b_at_equilibrium": "<1"}
{"tautomer_a": "COC(=O)c1cc2cccc(S(C)(=O)=O)c2[nH]1", "tautomer_b": "COC(O)=C1C=c2cccc(S(C)(=O)=O)c2=N1", "delta_h_a_to_b_kcal_per_mol": 33.4, "delta_g_a_to_b_kcal_per_mol": 33.6, "b_at_equilibrium": "<1"}
{"tautomer_a": "COC(=O)c1cc2cccc(S(C)(=O)=O)c2[nH]1", "tautomer_b": "COC(=O)C1C=c2cccc(S(C)(=O)=O)c2=N1", "delta_h_a_to_b_kcal_per_mol": 38.1, "delta_g_a_to_b_kcal_per_mol": 37.8, "b_at_equilibrium": "<1"}
{"tautomer_a": "COC(=O)CS(=O)(=O)NCSC", "tautomer_b": "COC(O)=CS(=O)(=O)NCSC", "delta_h_a_to_b_kcal_per_mol": 17.2, "delta_g_a_to_b_kcal_per_mol": 17.8, "b_at_equilibrium": "<1"}
{"tautomer_a": "C#CCC=CC(=O)C[N+](=O)[O-]", "tautomer_b": "C#CC=CC=C(O)C[N+](=O)[O-]", "delta_h_a_to_b_kcal_per_mol": 0.0, "delta_g_a_to_b_kcal_per_mol": 0.8, "b_at_equilibrium": 20}
{"tautomer_a": "C#CCC=CC(=O)C[N+](=O)[O-]", "tautomer_b": "C#CCC=CC(O)=C=[N+]([O-])O", "delta_h_a_to_b_kcal_per_mol": 47.2, "delta_g_a_to_b_kcal_per_mol": 46.8, "b_at_equilibrium": "<1"}
{"tautomer_a": "C#CCC=CC(=O)C[N+](=O)[O-]", "tautomer_b": "C#CCC=CC(=O)C=[N+]([O-])O", "delta_h_a_to_b_kcal_per_mol": 1.5, "delta_g_a_to_b_kcal_per_mol": 2.9, "b_at_equilibrium": "<1"}
{"tautomer_a": "C#CCC=CC(=O)C[N+](=O)[O-]", "tautomer_b": "C#CC=CCC(O)=C[N+](=O)[O-]", "delta_h_a_to_b_kcal_per_mol": -2.2, "delta_g_a_to_b_kcal_per_mol": -0.7, "b_at_equilibrium": 78}
{"tautomer_a": "O=C(O)COC(=O)c1cccc(Br)c1", "tautomer_b": "O=C(OC=C(O)O)c1cccc(Br)c1", "delta_h_a_to_b_kcal_per_mol": 24.6, "delta_g_a_to_b_kcal_per_mol": 24.9, "b_at_equilibrium": "<1"}
{"tautomer_a": "CC(=O)CC=CC(=O)CNC(C)=O", "tautomer_b": "C=C(O)C=CC=C(O)CNC(=C)O", "delta_h_a_to_b_kcal_per_mol": 41.4, "delta_g_a_to_b_kcal_per_mol": 44.0, "b_at_equilibrium": "<1"}
{"tautomer_a": "CC(=O)CC=CC(=O)CNC(C)=O", "tautomer_b": "CC(=O)C=CC=C(O)CNC(C)=O", "delta_h_a_to_b_kcal_per_mol": 1.2, "delta_g_a_to_b_kcal_per_mol": 2.7, "b_at_equilibrium": 1}
{"tautomer_a": "CC(=O)CC=CC(=O)CNC(C)=O", "tautomer_b": "CC(O)=CC=CC(O)=CN=C(C)O", "delta_h_a_to_b_kcal_per_mol": 20.5, "delta_g_a_to_b_kcal_per_mol": 22.2, "b_at_equilibrium": "<1"}
{"tautomer_a": "CC(=O)CC=CC(=O)CNC(C)=O", "tautomer_b": "CC(=O)C=CCC(=O)CNC(C)=O", "delta_h_a_to_b_kcal_per_mol": 1.2, "delta_g_a_to_b_kcal_per_mol": 1.6, "b_at_equilibrium": 6}